# Bonds broken and formed (computed, gas phase, 298.15 K, bond dissociation enthalpies in kJ/mol, ±2 kJ/mol)

Nc1ccc(N)o1 + chlorine, ClCl → hydrogen chloride, Cl + Nc1cc(Cl)c(N)o1: ΔH -116 kJ/mol
  broken: H-C in Nc1ccc(N)o1 489, Cl-Cl in chlorine, ClCl 242
  formed: H-Cl in hydrogen chloride, Cl 431, C-Cl in Nc1cc(Cl)c(N)o1 416

O=C(O)c1ccc(F)o1 + chlorine, ClCl → hydrogen chloride, Cl + O=C(O)c1oc(F)cc1Cl: ΔH -101 kJ/mol
  broken: H-C in O=C(O)c1ccc(F)o1 506, Cl-Cl in chlorine, ClCl 242
  formed: H-Cl in hydrogen chloride, Cl 431, C-Cl in O=C(O)c1oc(F)cc1Cl 418

O=Cc1ccc(Cl)o1 + hydrogen fluoride, F → O=CF + 2-chlorofuran, Clc1ccco1: ΔH 9 kJ/mol
  broken: C-C in O=Cc1ccc(Cl)o1 447, F-H in hydrogen fluoride, F 570
  formed: C-F in O=CF 504, C-H in 2-chlorofuran, Clc1ccco1 504